Calculated enthalpies of homolysis of COOC(=O)CC1CC1 (isolated molecules, 298.15 K, some bonds left out, ±2 kJ/mol)

| bond | radicals formed | enthalpy of homolysis (kJ/mol) |
| --- | --- | --- |
| C-O | [CH3] + [O]OC(=O)CC1CC1 | 311 |
| O-O | C[O] + [O]C(=O)CC1CC1 | 153 |
| C-O | CO[O] + O=[C]CC1CC1 | 325 |
| C-C | [CH2]C(=O)OOC + [CH]1CC1 | 398 |
| C-H | COOC(=O)[CH]C1CC1 + [H] | 380 |
| C-H | COOC(=O)C[C]1CC1 + [H] | 447 |
| C-H | COOC(=O)CC1[CH]C1 + [H] | 456 |